## Calculated geometry and vibrations (isolated molecules, Å, at the energy minimum)

### FC[C@@H]1CC[C@H]1C1CC1, C8H13F

22
C8H13F
C -0.854 -0.354 1.108
C 1.026 1.415 0.622
H 1.027 2.725 -1.232
H -0.766 -0.935 -2.284
H -2.393 -1.965 1.079
H -0.802 -2.428 0.323
H -0.056 0.375 -3.257
C -0.610 -1.315 2.236
H 1.935 1.347 1.215
H 0.405 -1.658 2.378
C 0.031 -0.192 -2.330
C 1.161 1.701 -0.890
H -1.182 -1.197 3.143
F 1.238 -0.886 -2.386
H 1.019 -0.709 0.157
H -1.619 0.395 1.278
H -0.958 1.227 -1.110
C 0.293 0.101 0.266
H 2.095 1.304 -1.285
C -1.334 -1.776 1.000
H 0.340 2.117 1.097
C 0.005 0.707 -1.128

Harmonic vibrations (cm^-1): 64, 77, 127, 162, 192, 274, 296, 377, 454, 575, 645, 754, 795, 804, 832, 900, 904, 926, 943, 963, 979, 1000, 1048, 1066, 1079, 1106, 1136, 1139, 1158, 1195, 1203, 1222, 1228, 1250, 1262, 1266, 1268, 1302, 1332, 1390, 1416, 1451, 1473, 1488, 1508, 1513, 1520, 3035, 3049, 3052, 3058, 3072, 3100, 3118, 3134, 3140, 3141, 3148, 3228, 3241
Zero-point energy: 122.3 kcal/mol
Entropy at 298.15 K (vibrations below 60 cm^-1 counted as 60): 393.5 J/(mol K)
Rotational constants (GHz): 2.347, 1.159, 0.894

### FC[C@@H]1CC[C@@H]1C1CCC1, C9H15F

25
C9H15F
C 0.572 -0.467 0.092
C 1.327 -0.324 1.434
H 0.147 2.233 -3.223
C -0.218 2.045 -2.216
H -1.982 -1.981 1.964
C -0.761 0.636 -1.893
H 2.401 -0.157 1.395
H -0.941 2.815 -1.952
H -1.835 0.472 -1.921
H 1.559 -2.505 1.564
H -0.441 -2.486 0.105
H 1.745 1.412 -1.485
H 1.243 -0.909 -0.650
C 0.833 -1.736 1.817
C -0.266 -1.612 0.731
C 0.824 1.848 -1.094
H 1.074 2.699 -0.464
F -2.506 -0.878 0.371
H 0.876 0.446 2.060
H -1.443 -0.290 1.971
H 0.497 -1.894 2.842
C -0.088 0.744 -0.506
C -1.566 -1.180 1.352
H -0.265 -0.125 -2.499
H -0.788 1.191 0.204

Harmonic vibrations (cm^-1): 77, 90, 102, 148, 157, 224, 276, 325, 375, 423, 511, 622, 682, 756, 786, 834, 864, 902, 912, 936, 950, 957, 973, 982, 1001, 1045, 1052, 1072, 1082, 1132, 1172, 1201, 1212, 1227, 1235, 1252, 1256, 1257, 1259, 1266, 1273, 1281, 1288, 1306, 1328, 1367, 1424, 1434, 1483, 1487, 1490, 1506, 1517, 1520, 3029, 3043, 3045, 3048, 3056, 3057, 3063, 3068, 3079, 3100, 3110, 3113, 3124, 3128, 3136
Zero-point energy: 140.8 kcal/mol
Entropy at 298.15 K (vibrations below 60 cm^-1 counted as 60): 408.8 J/(mol K)
Rotational constants (GHz): 1.940, 0.997, 0.729

### FC[C@@H]1CC[C@H]1CCl, C6H10ClF

18
C6H10ClF
Cl 1.733 -2.480 0.190
H -2.091 -0.526 -0.709
C -0.941 1.295 -0.296
C -1.628 -0.019 0.138
H -0.551 -2.727 0.675
H -2.338 0.026 0.959
H 0.509 0.146 -1.470
H 1.906 2.016 -0.639
C -0.227 -0.605 0.437
H 0.048 -0.446 1.479
H 2.487 0.454 -0.006
H -0.875 1.999 0.530
C 1.660 1.162 -0.006
H -1.329 1.801 -1.177
C 0.002 -2.037 0.043
H -0.269 -2.208 -0.997
C 0.380 0.508 -0.446
F 1.523 1.641 1.294

Harmonic vibrations (cm^-1): 62, 86, 128, 178, 215, 290, 366, 372, 604, 642, 735, 785, 805, 890, 904, 952, 966, 979, 1058, 1103, 1120, 1146, 1157, 1191, 1232, 1250, 1262, 1269, 1284, 1297, 1317, 1363, 1415, 1419, 1487, 1493, 1509, 1514, 3043, 3057, 3059, 3076, 3078, 3087, 3117, 3123, 3139, 3142
Zero-point energy: 95.4 kcal/mol
Entropy at 298.15 K (vibrations below 60 cm^-1 counted as 60): 384.3 J/(mol K)
Rotational constants (GHz): 2.202, 1.208, 0.875

### FC[C@@H]1CC[C@H]1S, C5H9FS

16
C5H9FS
H 0.408 -1.103 1.089
H 1.647 1.974 -0.660
S -0.054 -2.473 -0.828
C -0.144 -0.969 0.161
H -2.232 -0.657 -0.381
C -1.561 -0.438 0.450
H -0.645 1.358 1.304
H -1.598 1.748 -0.147
H 2.311 0.331 -0.808
C -0.986 0.992 0.338
C 1.574 0.950 -0.295
C 0.189 0.400 -0.470
F 1.915 0.966 1.055
H -2.026 -0.743 1.383
H -0.049 0.376 -1.535
H 1.251 -2.712 -0.656

Harmonic vibrations (cm^-1): 84, 133, 177, 186, 217, 334, 347, 521, 643, 717, 790, 867, 900, 925, 947, 974, 999, 1065, 1114, 1145, 1156, 1215, 1231, 1254, 1262, 1267, 1291, 1321, 1399, 1416, 1489, 1508, 1514, 2703, 3048, 3065, 3067, 3077, 3103, 3104, 3132, 3144
Zero-point energy: 82.7 kcal/mol
Entropy at 298.15 K (vibrations below 60 cm^-1 counted as 60): 365.0 J/(mol K)
Rotational constants (GHz): 3.124, 1.490, 1.159

### Fc1ccc([C@@H]2CC[C@H]2C2CC2)cc1, C13H15F

29
C13H15F
C 0.494 -0.187 -1.199
H 0.119 3.027 1.692
H -2.370 -1.825 1.843
C -1.624 0.261 1.602
C -0.450 0.946 0.986
C -1.509 -1.189 1.982
H 3.588 -1.632 -1.156
H 0.188 -2.692 -3.502
C 1.944 -2.243 -2.374
F 2.649 -3.237 -2.944
H 0.473 0.576 1.443
C -0.086 -1.016 -2.160
H -2.486 -0.059 3.630
H 0.017 3.045 -1.259
C -0.293 0.913 -0.559
C -0.406 2.489 0.906
H 1.368 2.321 -0.365
H -0.557 -1.669 1.808
H -1.115 -0.851 -2.449
C 2.559 -1.447 -1.425
C 1.824 -0.422 -0.843
C 0.283 2.347 -0.468
H -1.290 0.955 -1.006
H -1.412 2.895 0.803
H -0.672 0.090 3.595
C -1.579 -0.134 3.051
H -2.588 0.582 1.224
C 0.631 -2.049 -2.756
H 2.301 0.205 -0.101

Harmonic vibrations (cm^-1): 28, 45, 69, 103, 155, 166, 224, 277, 302, 351, 400, 416, 424, 477, 534, 542, 598, 646, 725, 745, 776, 809, 828, 830, 838, 850, 897, 921, 926, 940, 957, 972, 976, 998, 1022, 1034, 1048, 1072, 1093, 1111, 1120, 1134, 1177, 1183, 1201, 1220, 1222, 1236, 1250, 1256, 1263, 1266, 1274, 1312, 1322, 1326, 1385, 1446, 1454, 1474, 1488, 1508, 1519, 1553, 1642, 1658, 3028, 3045, 3059, 3064, 3116, 3129, 3142, 3142, 3148, 3177, 3179, 3213, 3214, 3228, 3241
Zero-point energy: 154.6 kcal/mol
Entropy at 298.15 K (vibrations below 60 cm^-1 counted as 60): 462.3 J/(mol K)
Rotational constants (GHz): 1.258, 0.375, 0.331

### Fc1ccc([C@@H]2CC[C@@H]2C2CCC2)cc1, C14H17F

32
C14H17F
H 1.293 0.240 -1.955
C 1.472 -1.033 0.579
C 0.314 -0.088 -1.600
C -1.607 0.813 1.217
C -0.593 1.926 3.067
H 1.290 -3.169 1.013
C 0.277 2.250 0.875
H -0.388 1.960 -1.678
H 0.810 -3.302 -1.445
C -1.570 1.077 2.584
H 1.078 3.190 2.650
H 2.283 -0.355 0.307
H 2.941 -2.761 0.516
C -0.637 1.056 -1.118
H -0.532 0.109 -3.621
H 1.062 -0.727 1.539
H 0.998 2.710 0.212
C 0.335 2.526 2.235
C 0.494 -1.209 -0.608
H -0.914 -1.467 -2.899
C 1.891 -2.507 0.391
F -0.547 2.184 4.386
C 1.332 -2.434 -1.047
C -1.793 0.332 -1.839
H -2.282 0.637 3.266
H 2.106 -2.128 -1.753
H -2.320 -0.358 -1.183
H -2.524 0.951 -2.354
C -0.684 1.385 0.344
H -2.371 0.149 0.838
H -0.475 -1.547 -0.230
C -0.738 -0.413 -2.688

Harmonic vibrations (cm^-1): 37, 44, 78, 105, 130, 158, 193, 202, 282, 330, 358, 389, 418, 423, 467, 511, 575, 606, 642, 656, 731, 747, 769, 788, 828, 831, 849, 891, 906, 924, 937, 942, 951, 956, 958, 974, 996, 1012, 1029, 1034, 1046, 1099, 1120, 1127, 1166, 1178, 1203, 1219, 1228, 1231, 1253, 1256, 1259, 1262, 1264, 1270, 1277, 1286, 1288, 1318, 1322, 1325, 1378, 1417, 1446, 1480, 1486, 1490, 1505, 1516, 1553, 1641, 1658, 3027, 3043, 3048, 3051, 3054, 3064, 3066, 3074, 3109, 3114, 3115, 3129, 3132, 3173, 3195, 3213, 3215
Zero-point energy: 173.0 kcal/mol
Entropy at 298.15 K (vibrations below 60 cm^-1 counted as 60): 476.3 J/(mol K)
Rotational constants (GHz): 0.959, 0.403, 0.327